## Calculated enthalpies of isomers (gas phase, 298.15 K, ±1 kJ/mol)

### C12H10FNO2

isomer: enthalpy above the lowest of these (kJ/mol)
CC#CCC(=O)O/N=C/c1ccc(F)cc1: 0.0
CC#CCC(=O)O/N=C\c1ccc(F)cc1: 6.5

### C5H3F6N

FC(F)(F)/C=C/C=N/C(F)(F)F: 0.0
FC(F)(F)/C=C\C=N\C(F)(F)F: 6.5
FC(F)(F)/C=C/C=N\C(F)(F)F: 11.3
FC(F)(F)/C=C\C=N/C(F)(F)F: 23.6